Geometry (calculated, isolated molecules, Å, at the energy minimum)

24
C11H10N2O
H 1.3183 -1.3945 0.3494
C -0.2937 0.6512 -0.4982
C -2.1804 -1.5322 1.9713
O 1.2838 1.5147 -3.5940
H -1.4671 -3.2841 2.9856
C -0.6136 -0.4496 0.4767
H 0.6975 -0.7198 -1.8771
H -2.6143 0.2318 0.8284
H 1.6797 0.9397 0.4078
H -1.1646 1.3028 -0.5842
C 0.0300 -2.4368 1.6994
C -1.2300 -2.4944 2.2875
C 0.9614 1.2968 -2.4598
C 2.2689 3.0439 -1.4438
N 3.0427 3.9069 -1.4794
C 0.3342 -1.4228 0.8006
H -3.1616 -1.5696 2.4222
C -1.8708 -0.5161 1.0720
C 0.0922 0.1883 -1.9074
H -0.7557 0.0054 -2.5606
H 0.7750 -3.1814 1.9404
H 0.6034 2.3366 0.5899
N 1.3685 2.0567 -1.3534
C 0.8962 1.5265 -0.0732

Structure: N#CN1C[C@H](c2ccccc2)CC1=O